## Calculated geometry and vibrations (gas phase, Å, at the energy minimum)

### C=C(S)CO/C=C\N(C)C, C7H13NOS

23
C7H13NOS
O -0.877 0.162 -0.987
H 2.188 -1.068 -0.551
C -0.879 2.536 -0.449
H -1.402 0.984 1.171
C 1.121 -1.035 -0.383
C -0.242 3.644 -0.835
H 1.886 -2.078 2.080
C 0.487 -0.021 -0.988
H 1.233 -3.657 1.603
H -0.931 -2.848 1.514
H -0.549 -1.151 1.856
H 1.059 0.687 -1.572
S -1.408 2.322 1.217
H -0.827 1.675 -2.396
H -2.351 1.410 -1.515
H 0.018 3.784 -1.875
C -1.267 1.455 -1.419
N 0.624 -2.099 0.367
H 2.523 -2.921 0.652
H 0.014 4.427 -0.137
C -0.636 -1.904 1.059
C 1.621 -2.713 1.224
H -1.406 -1.591 0.364

Frequencies (harmonic, cm-1): 29, 35, 56, 99, 154, 203, 225, 243, 258, 275, 334, 357, 366, 390, 438, 534, 587, 657, 702, 710, 778, 838, 886, 901, 942, 950, 985, 1059, 1083, 1091, 1127, 1131, 1181, 1233, 1257, 1298, 1314, 1375, 1389, 1434, 1446, 1448, 1481, 1494, 1496, 1502, 1513, 1528, 1668, 1734, 2702, 2956, 2970, 3025, 3086, 3092, 3110, 3132, 3149, 3170, 3180, 3202, 3243
Zero-point energy: 120.4 kcal/mol
Entropy at 298.15 K (vibrations below 60 cm^-1 counted as 60): 457.2 J/(mol K)
Rotational constants (GHz): 2.025, 0.579, 0.522

### C=C(S)CO/C=C\S(C)(=O)=O, C6H10O3S2

21
C6H10O3S2
C 0.706 1.432 1.108
O -1.798 -2.735 -1.915
C -0.920 -0.365 -1.514
H -3.489 -1.225 -0.296
C -0.405 0.632 -0.789
S 2.624 -0.588 0.971
H 1.448 -1.182 0.706
H -1.086 -0.265 -2.574
H -0.098 1.567 -1.248
H 0.588 1.321 2.183
H 3.942 1.736 -0.099
H -2.310 -0.903 1.024
H 0.480 2.460 0.815
C -2.647 -1.610 0.271
C 2.097 1.067 0.681
H -2.895 -2.568 0.725
C 2.932 1.987 0.190
O -0.272 0.548 0.545
S -1.310 -1.931 -0.834
H 2.616 3.016 0.093
O -0.203 -2.393 -0.044

Frequencies (harmonic, cm-1): 40, 55, 76, 89, 125, 216, 224, 227, 283, 332, 346, 353, 371, 386, 411, 492, 536, 571, 660, 665, 715, 728, 758, 831, 913, 950, 951, 974, 982, 990, 1003, 1056, 1122, 1165, 1223, 1261, 1310, 1350, 1367, 1379, 1405, 1445, 1459, 1467, 1493, 1662, 1678, 2652, 3040, 3060, 3131, 3149, 3150, 3166, 3179, 3240, 3245
Zero-point energy: 98.8 kcal/mol
Entropy at 298.15 K (vibrations below 60 cm^-1 counted as 60): 464.7 J/(mol K)
Rotational constants (GHz): 1.683, 0.478, 0.435

### C=C(S)CO/C=C/[S@@](C)=O, C6H10O2S2

20
C6H10O2S2
H 2.573 -1.042 0.639
O 0.996 -3.322 0.515
C -0.846 -1.169 0.586
O -1.829 -0.302 0.920
H 0.300 3.265 -0.831
S -0.351 2.283 1.792
C -0.445 2.486 -0.900
H 3.475 -2.129 -0.464
H 2.691 -0.661 -1.111
C -0.000 -1.089 -0.442
H -2.943 1.271 0.418
C 2.629 -1.453 -0.366
S 1.144 -2.424 -0.654
H -0.836 2.244 -1.879
C -0.903 1.849 0.180
H 0.031 -0.300 -1.177
H -0.773 1.159 2.382
H -2.115 0.508 -0.959
H -0.792 -2.005 1.270
C -2.008 0.829 0.080

Frequencies (harmonic, cm-1): 34, 43, 79, 130, 163, 185, 220, 230, 250, 294, 328, 361, 380, 413, 479, 521, 597, 656, 694, 708, 770, 826, 892, 935, 950, 954, 974, 987, 995, 1043, 1115, 1184, 1238, 1250, 1306, 1329, 1347, 1386, 1443, 1452, 1469, 1490, 1663, 1668, 2710, 3042, 3043, 3118, 3147, 3150, 3159, 3208, 3223, 3241
Zero-point energy: 95.0 kcal/mol
Entropy at 298.15 K (vibrations below 60 cm^-1 counted as 60): 455.5 J/(mol K)
Rotational constants (GHz): 1.668, 0.500, 0.469

### C=C(S)CO/C=C\[S@@](C)=O, C6H10O2S2

20
C6H10O2S2
C 0.945 -1.964 0.558
H 3.337 -0.249 2.390
C 2.539 -0.932 2.137
C -2.435 2.157 -1.871
C 2.028 -0.984 0.903
H -2.108 1.233 0.571
O -0.038 1.098 -2.111
C -0.828 -0.438 0.595
S -1.424 0.677 -1.772
O -0.144 -1.343 -0.129
H 0.578 -2.449 1.466
C -1.532 0.526 -0.005
H -3.442 1.926 -1.526
S 2.695 -0.009 -0.402
H 1.312 -2.716 -0.135
H -1.976 2.936 -1.266
H 1.546 0.210 -1.071
H -2.455 2.452 -2.916
H -0.775 -0.533 1.675
H 2.176 -1.598 2.908

Frequencies (harmonic, cm-1): 40, 50, 87, 90, 119, 218, 235, 260, 288, 321, 353, 371, 378, 395, 514, 567, 641, 662, 695, 709, 718, 768, 908, 934, 948, 953, 972, 995, 1006, 1056, 1085, 1132, 1214, 1258, 1307, 1332, 1368, 1397, 1443, 1457, 1476, 1492, 1660, 1668, 2602, 3035, 3044, 3129, 3147, 3150, 3152, 3163, 3218, 3242
Zero-point energy: 95.0 kcal/mol
Entropy at 298.15 K (vibrations below 60 cm^-1 counted as 60): 453.6 J/(mol K)
Rotational constants (GHz): 1.894, 0.563, 0.487